Computed conformers (gas phase, atoms numbered as in the SMILES, hydrogens last, ±0.4 kJ/mol):

CCNC(=O)c1cccc(OC(C)=O)c1:

conformer,shape,relative energy (kJ/mol)
1,C1-C2-N3-C4 78°; C2-N3-C4-O5 5°; N3-C4-C6-C7 154°; C9-C10-O11-C12 -130°; C10-O11-C12-C13 -180°,0.00
2,C1-C2-N3-C4 85°; C2-N3-C4-O5 0°; N3-C4-C6-C7 -150°; C9-C10-O11-C12 135°; C10-O11-C12-C13 -178°,1.09
3,C1-C2-N3-C4 79°; C2-N3-C4-O5 5°; N3-C4-C6-C7 -23°; C9-C10-O11-C12 -60°; C10-O11-C12-C13 180°,2.85
4,C1-C2-N3-C4 81°; C2-N3-C4-O5 -1°; N3-C4-C6-C7 24°; C9-C10-O11-C12 -72°; C10-O11-C12-C13 179°,3.38
5,C1-C2-N3-C4 -79°; C2-N3-C4-O5 -4°; N3-C4-C6-C7 -158°; C9-C10-O11-C12 -61°; C10-O11-C12-C13 179°,3.79

CCNC(=O)c1cccc([N+](=O)[O-])c1:

conformer,shape,relative energy (kJ/mol)
1,C1-C2-N3-C4 78°; C2-N3-C4-O5 4°; N3-C4-C6-C7 160°; C9-C10-N11-O12 1°,0.00
2,C1-C2-N3-C4 78°; C2-N3-C4-O5 5°; N3-C4-C6-C7 -26°; C9-C10-N11-O12 -2°,3.68
3,C1-C2-N3-C4 84°; C2-N3-C4-O5 0°; N3-C4-C6-C7 28°; C9-C10-N11-O12 -178°,4.58
4,C1-C2-N3-C4 171°; C2-N3-C4-O5 -4°; N3-C4-C6-C7 23°; C9-C10-N11-O12 -178°,5.49
5,C1-C2-N3-C4 128°; C2-N3-C4-O5 157°; N3-C4-C6-C7 145°; C9-C10-N11-O12 -179°,17.82

CCc1cccc(C(=O)NCC#N)c1:

conformer,shape,relative energy (kJ/mol)
1,C1-C2-C3-C4 89°; C6-C7-C8-O9 155°; C7-C8-N10-C11 -173°; C8-N10-C11-C12 87°,0.00
2,C1-C2-C3-C4 -82°; C6-C7-C8-O9 157°; C7-C8-N10-C11 -173°; C8-N10-C11-C12 92°,0.17
3,C1-C2-C3-C4 -89°; C6-C7-C8-O9 157°; C7-C8-N10-C11 -175°; C8-N10-C11-C12 -175°,0.38
4,C1-C2-C3-C4 88°; C6-C7-C8-O9 -23°; C7-C8-N10-C11 -174°; C8-N10-C11-C12 -174°,0.77
5,C1-C2-C3-C4 88°; C6-C7-C8-O9 -25°; C7-C8-N10-C11 -173°; C8-N10-C11-C12 88°,0.80

CCc1cccc(C(=O)NCC(=O)O)c1:

conformer,shape,relative energy (kJ/mol)
1,C1-C2-C3-C4 83°; C6-C7-C8-O9 161°; C7-C8-N10-C11 -178°; C8-N10-C11-C12 173°; N10-C11-C12-O13 -3°,0.00
2,C1-C2-C3-C4 88°; C6-C7-C8-O9 -19°; C7-C8-N10-C11 -178°; C8-N10-C11-C12 175°; N10-C11-C12-O13 -3°,0.36
3,C1-C2-C3-C4 94°; C6-C7-C8-O9 154°; C7-C8-N10-C11 175°; C8-N10-C11-C12 76°; N10-C11-C12-O13 121°; hydrogen bond O14-H···O9 1.74 Å,1.80
4,C1-C2-C3-C4 91°; C6-C7-C8-O9 -24°; C7-C8-N10-C11 174°; C8-N10-C11-C12 77°; N10-C11-C12-O13 121°; hydrogen bond O14-H···O9 1.75 Å,2.56
5,C1-C2-C3-C4 90°; C6-C7-C8-O9 159°; C7-C8-N10-C11 -171°; C8-N10-C11-C12 83°; N10-C11-C12-O13 8°,4.14

CCc1cccc(C(=O)NCC(F)(F)F)c1:

conformer,shape,relative energy (kJ/mol)
1,C1-C2-C3-C4 -91°; C6-C7-C8-O9 155°; C7-C8-N10-C11 180°; C8-N10-C11-C12 -118°; N10-C11-C12-F13 61°,0.00
2,C1-C2-C3-C4 87°; C6-C7-C8-O9 154°; C7-C8-N10-C11 179°; C8-N10-C11-C12 -116°; N10-C11-C12-F13 -178°,0.04
3,C1-C2-C3-C4 -93°; C6-C7-C8-O9 -156°; C7-C8-N10-C11 175°; C8-N10-C11-C12 -102°; N10-C11-C12-F13 -179°,0.23
4,C1-C2-C3-C4 85°; C6-C7-C8-O9 -157°; C7-C8-N10-C11 175°; C8-N10-C11-C12 -103°; N10-C11-C12-F13 61°,0.29
5,C1-C2-C3-C4 91°; C6-C7-C8-O9 -24°; C7-C8-N10-C11 178°; C8-N10-C11-C12 -115°; N10-C11-C12-F13 61°,0.46

CCc1cccc(C(=O)NCC2CC2)c1:

conformer,shape,relative energy (kJ/mol)
1,C1-C2-C3-C4 -89°; C6-C7-C8-O9 158°; C7-C8-N10-C11 -175°; C8-N10-C11-C12 -172°; N10-C11-C12-C13 -79°,0.00
2,C1-C2-C3-C4 -89°; C6-C7-C8-O9 -157°; C7-C8-N10-C11 175°; C8-N10-C11-C12 170°; N10-C11-C12-C13 80°,0.03
3,C1-C2-C3-C4 86°; C6-C7-C8-O9 -23°; C7-C8-N10-C11 -174°; C8-N10-C11-C12 92°; N10-C11-C12-C13 -149°,0.53
4,C1-C2-C3-C4 87°; C6-C7-C8-O9 -21°; C7-C8-N10-C11 -173°; C8-N10-C11-C12 81°; N10-C11-C12-C13 82°,0.56
5,C1-C2-C3-C4 91°; C6-C7-C8-O9 22°; C7-C8-N10-C11 173°; C8-N10-C11-C12 -81°; N10-C11-C12-C13 -81°,0.74